# Computed isomers (gas phase, 298.15 K)

## C9H11BrO (±0.9 kJ/mol)

isomer	ΔH relative to the lowest isomer listed (kJ/mol)
C#CC[C@H](C=C)OC/C=C/Br	0.0
C#CC[C@H](C=C)OC/C=C\Br	2.1

## C15H14O (±1.1 kJ/mol)

isomer	ΔH relative to the lowest isomer listed (kJ/mol)
C=C/C=C(\C#CC)C(=O)Cc1ccccc1	0.0
C=C/C=C(/C#CC)C(=O)Cc1ccccc1	12.6

## C8H6ClF3N4O2S (±1.2 kJ/mol)

isomer	ΔH relative to the lowest isomer listed (kJ/mol)
O=[N+]([O-])c1ncnc(S[C@H]2CC[C@]2(Cl)C(F)(F)F)n1	0.0
O=[N+]([O-])c1ncnc(S[C@H]2CC[C@@]2(Cl)C(F)(F)F)n1	3.8

## C11H12O2 (±1 kJ/mol)

isomer	ΔH relative to the lowest isomer listed (kJ/mol)
CC(=O)O[C@H]1C[C@@H]1c1ccccc1	0.0
CC(=O)O[C@H]1C[C@H]1c1ccccc1	0.4

## C6H10N2S (±1.7 kJ/mol)

isomer	ΔH relative to the lowest isomer listed (kJ/mol)
C=CCNC(=S)NC=C	0.0
CC#CNC(=S)NCC	43.6

## C10H10ClNO2 (±1 kJ/mol)

isomer	ΔH relative to the lowest isomer listed (kJ/mol)
CO/C=N/C(=O)Cc1ccc(Cl)cc1	0.0
CO/C=N\C(=O)Cc1ccc(Cl)cc1	17.9

## C5H10S (±0.7 kJ/mol)

isomer	ΔH relative to the lowest isomer listed (kJ/mol)
CCC/C=C\S	0.0
CCC/C=C/S	1.8

## C11H14F3N3O3S (±1.3 kJ/mol)

isomer	ΔH relative to the lowest isomer listed (kJ/mol)
ON[C@H]1CSOCC[C@H]1COc1cc(C(F)(F)F)ncn1	0.0
ON[C@H]1CSOCC[C@@H]1COc1cc(C(F)(F)F)ncn1	4.6